Reaction enthalpies from bond strengths (computed, isolated molecules, 298.15 K, bond dissociation enthalpies in kcal/mol, ±0.5 kcal/mol)

N=C(N)CC1CC1 + hydrogen bromide, Br -> N=C(Br)CC1CC1 + ammonia, N: ΔH 4.7 kcal/mol
  broken: C-N in N=C(N)CC1CC1 101.1, Br-H in hydrogen bromide, Br 87.2
  formed: C-Br in N=C(Br)CC1CC1 76.4, N-H in ammonia, N 107.2

O=[N+]([O-])CC=CCl + hydrogen peroxide, OO -> O=[N+]([O-])C(O)C=CCl + water, O: ΔH -66.5 kcal/mol
  broken: C-H in O=[N+]([O-])CC=CCl 82.6, O-O in hydrogen peroxide, OO 50.1
  formed: C-O in O=[N+]([O-])C(O)C=CCl 80.6, H-O in water, O 118.6